Binding of pairs of molecules (calculated, gas phase, best geometry found, against the relaxed molecules far apart, ±0.4 kJ/mol):

pair,interaction energy (kJ/mol)
C=CCN with c1ccoc1,-12.2
c1ccncc1 with CF,-13.4
C=CCCCCl with C1CO1,-14.2
C=C(S)C1CC1 with c1ccccc1,-14.3
CC#C[P@@H]C with COC=O,-14.7
CSC(C)=C=O with CBr,-15.7
C#CC[SiH3] with CO,-18.5
C[S@@](=O)[C@@H](O)S with Fc1ccccc1,-19.3
C=C(C)CF with CC#N,-21.2
Fc1ccon1 with Nc1ccccc1,-23.2
CS/C=C/CCl with c1cc[nH]c1,-25.1
C=C(N)C1CC1 with ClC(Cl)Cl,-26.3